# Reaction enthalpies from bond strengths, computed (isolated molecules, 298.15 K, bond dissociation enthalpies in kcal/mol, machine-learned potential, ±0.5 kcal/mol)

O=C(Cl)C=CCO + ammonia, N → NC(O)C=CC(=O)Cl + hydrogen, [H][H]
Broken: C-H in O=C(Cl)C=CCO 76.1, N-H in ammonia, N 107.2
Formed: C-N in NC(O)C=CC(=O)Cl 68.4, H-H in hydrogen, [H][H] 104.1
ΔH = 183.3 - 172.5 = 10.8 kcal/mol